Tautomeric equilibria (calculated, isolated molecules, 298.15 K, machine-learned potential, ±2 kJ/mol)

tautomer A: tautomer B | ΔH (A to B) (kJ/mol) | ΔG (A to B) (kJ/mol)
- Cc1ccc([SiH2]CC(=N)O)cc1: Cc1ccc([SiH2]CC(N)=O)cc1 | -50 | -51
- Cc1ccc([SiH2]C=C(N)O)cc1: Cc1ccc([SiH2]CC(N)=O)cc1 | -78 | -80
- O=Cc1c[nH]c2c1=CCC(=S)C=2: O=Cc1c[nH]c2cc(S)ccc12 | -116 | -117
- O=CC1C=NC2=CC(=S)C=CC21: O=Cc1c[nH]c2cc(S)ccc12 | -173 | -175
- O=CC1=CN=C2CC(=S)CC=C12: O=Cc1c[nH]c2cc(S)ccc12 | -160 | -161
- OC=C1C=NC2=CC(=S)C=CC12: O=Cc1c[nH]c2cc(S)ccc12 | -185 | -188
- Cc1ccc(CC(O)=CC(O)B(O)O)cc1: Cc1ccc(CC(=O)CC(O)B(O)O)cc1 | -51 | -52
- Cc1ccc(C=C(O)CC(O)B(O)O)cc1: Cc1ccc(CC(=O)CC(O)B(O)O)cc1 | -41 | -43
- CN(C)C(O)=CCF: CN(C)C(=O)CCF | -96 | -101